**Computed geometry (gas phase, Å, at the energy minimum)**

CS(=O)(=O)C(=O)CC(=O)c1ccco1, C8H8O5S

Rotational constants (GHz): 1.520, 0.326, 0.325

22
C8H8O5S
H 0.83 0.61 3.05
O 3.69 -0.62 1.44
C -2.26 -0.97 -2.89
H 0.99 1.31 -1.57
C -1.50 -0.08 -1.06
C 1.88 0.95 0.33
O -1.13 -0.51 -2.30
H -4.34 -1.13 -2.28
C -0.46 0.49 -0.21
O 2.35 2.04 0.51
C 0.95 0.56 -0.78
C 1.89 0.36 3.06
H -3.37 0.01 0.02
C -2.83 -0.26 -0.87
O 1.36 -1.48 1.27
H 2.11 -0.39 3.82
H 2.52 1.23 3.18
S 2.28 -0.40 1.52
C -3.33 -0.84 -2.06
H 1.22 -0.41 -1.20
H -2.15 -1.36 -3.89
O -0.71 0.90 0.91

C#CCCN(C=O)CC1CC1, C9H13NO

Rotational constants (GHz): 1.282, 0.832, 0.594

24
C9H13NO
C -1.09 -0.89 0.73
H -2.14 -0.44 2.54
H -1.67 -1.80 0.59
H 1.99 -0.50 -0.66
H 0.85 1.46 -3.59
H 1.83 -2.44 0.10
H 1.04 0.78 0.09
H 0.17 -0.66 -2.48
H -1.53 -0.10 0.13
C -0.40 0.72 2.50
O 0.28 -3.23 1.15
H -0.66 -1.35 2.78
C 0.18 1.75 2.72
C 0.97 -0.13 -0.51
C 0.74 1.47 -2.52
H -1.47 1.22 -2.63
C 0.82 -2.34 0.52
H 1.43 2.12 -2.00
C -1.11 -0.53 2.22
H 0.69 2.66 2.93
C 0.34 0.19 -1.84
N 0.25 -1.15 0.24
H -0.86 1.88 -1.05
C -0.64 1.33 -1.95